## Conformers (calculated, gas phase, atoms numbered as in the SMILES, hydrogens last, ±0.4 kJ/mol)

### C[C@@](NO)(C(=O)c1ccccc1)C(=O)c1nnsn1

conformer: shape | energy above the lowest (kJ/mol)
- 1: C1-C2-N3-O4 -88°; C2-N3-O4-H24 120°; C1-C2-C5-O6 -109°; C2-C5-C7-C8 -1°; C1-C2-C13-O14 -3° | 0.0
- 2: C1-C2-N3-O4 45°; C2-N3-O4-H24 117°; C1-C2-C5-O6 -20°; C2-C5-C7-C8 22°; C1-C2-C13-O14 98° | 0.1
- 3: C1-C2-N3-O4 175°; C2-N3-O4-H24 108°; C1-C2-C5-O6 -43°; C2-C5-C7-C8 32°; C1-C2-C13-O14 110° | 0.2
- 4: C1-C2-N3-O4 177°; C2-N3-O4-H24 65°; C1-C2-C5-O6 126°; C2-C5-C7-C8 153°; C1-C2-C13-O14 113°; hydrogen bond O4-H···O14 2.12 Å | 0.6
- 5: C1-C2-N3-O4 -48°; C2-N3-O4-H24 -95°; C1-C2-C5-O6 -23°; C2-C5-C7-C8 26°; C1-C2-C13-O14 109°; hydrogen bond O4-H···O14 2.26 Å | 0.8

### C[C@@](NO)(c1nc(O)n[nH]1)[C@@H]1COC[C@@H]2CCC[C@@H]2C1

- 1: C1-C2-N3-O4 159°; C2-N3-O4-H25 84°; C1-C2-C5-N6 53°; N6-C7-O8-H26 0°; C1-C2-C11-C12 179°; hydrogen bond O4-H···O13 1.75 Å; hydrogen bond N10-H···O4 2.03 Å | 0.0
- 2: C1-C2-N3-O4 159°; C2-N3-O4-H25 84°; C1-C2-C5-N6 53°; N6-C7-O8-H26 -1°; C1-C2-C11-C12 178°; hydrogen bond O4-H···O13 1.75 Å; hydrogen bond N10-H···O4 2.03 Å | 6.1
- 3: C1-C2-N3-O4 67°; C2-N3-O4-H25 -128°; C1-C2-C5-N6 178°; N6-C7-O8-H26 2°; C1-C2-C11-C12 60° | 11.5
- 4: C1-C2-N3-O4 173°; C2-N3-O4-H25 124°; C1-C2-C5-N6 20°; N6-C7-O8-H26 0°; C1-C2-C11-C12 54°; hydrogen bond N10-H···O4 2.12 Å | 15.1
- 5: C1-C2-N3-O4 -44°; C2-N3-O4-H25 121°; C1-C2-C5-N6 76°; N6-C7-O8-H26 0°; C1-C2-C11-C12 -178°; hydrogen bond N3-H···O13 2.09 Å | 18.3